Proton affinities (computed, gas phase, 298.15 K, from a machine-learned potential, ±0.5 kcal/mol):

N#CCNC(=O)OCC(N)=O:

{"ion_formed": "N#CCNC(=O)OCC(N)=[OH+]", "atom": "O", "proton_affinity_kcal_per_mol": 211.8}
{"ion_formed": "[NH+]#CCNC(=O)OCC(N)=O", "atom": "N", "proton_affinity_kcal_per_mol": 196.2}

O=C1OC(Br)CC1Cl:

{"ion_formed": "[OH+]=C1OC(Br)CC1Cl", "atom": "O", "proton_affinity_kcal_per_mol": 187.9}

CCC1(C)CCN1:

{"ion_formed": "CCC1(C)CC[NH2+]1", "atom": "N", "proton_affinity_kcal_per_mol": 231.3}

COCCNC(C)=O:

{"ion_formed": "COCCNC(C)=[OH+]", "atom": "O", "proton_affinity_kcal_per_mol": 218.2}

Fc1cc(Br)ccn1:

{"ion_formed": "Fc1cc(Br)cc[nH+]1", "atom": "N", "proton_affinity_kcal_per_mol": 208.9}

COC(=O)c1ccc2cc[nH]c2c1:

{"ion_formed": "COC(=[OH+])c1ccc2cc[nH]c2c1", "atom": "O", "proton_affinity_kcal_per_mol": 210.9}

NNC(N)=O:

{"ion_formed": "NNC(N)=[OH+]", "atom": "O", "proton_affinity_kcal_per_mol": 216.1}
{"ion_formed": "NC(=O)N[NH3+]", "atom": "N", "proton_affinity_kcal_per_mol": 208.4}

N#CN1CC(O)CC1=O:

{"ion_formed": "[NH+]#CN1CC(O)CC1=O", "atom": "N", "proton_affinity_kcal_per_mol": 197.7}
{"ion_formed": "N#CN1CC(O)CC1=[OH+]", "atom": "O", "proton_affinity_kcal_per_mol": 194.6}
{"ion_formed": "N#CN1CC([OH2+])CC1=O", "atom": "O", "proton_affinity_kcal_per_mol": 169.1}

CSC(N)NC(=O)c1ccccc1:

{"ion_formed": "CSC(N)NC(=[OH+])c1ccccc1", "atom": "O", "proton_affinity_kcal_per_mol": 224.3}
{"ion_formed": "CSC([NH3+])NC(=O)c1ccccc1", "atom": "N", "proton_affinity_kcal_per_mol": 223.6}
{"ion_formed": "C[SH+]C(N)NC(=O)c1ccccc1", "atom": "S", "proton_affinity_kcal_per_mol": 209.4}